Computed bond dissociation enthalpies of O=CCCc1cccc(C2CC2)c1 (gas phase, 298.15 K, ±0.02 eV)

bond	radicals formed	bond dissociation enthalpy (eV)
C-H	O=CCCc1[c]c(C2CC2)ccc1 + [H]	4.922
C-H	O=CCCc1[c]ccc(C2CC2)c1 + [H]	4.886
C-C	O=CCCc1c[c]ccc1 + [CH]1CC1	4.876
C-H	O=CCCc1c[c]cc(C2CC2)c1 + [H]	4.870
C-H	O=CCCc1cc[c]c(C2CC2)c1 + [H]	4.868
C-H	O=CCCc1cccc(C2[CH]C2)c1 + [H]	4.726
C-C	[CH2]CC=O + [c]1cccc(C2CC2)c1	4.441
C-H	O=CCCc1cccc([C]2CC2)c1 + [H]	4.228
C-H	O=C[CH]Cc1cccc(C2CC2)c1 + [H]	3.953
C-H	O=[C]CCc1cccc(C2CC2)c1 + [H]	3.854
C-H	O=CC[CH]c1cccc(C2CC2)c1 + [H]	3.841
C-C	[CH]=O + [CH2]Cc1cccc(C2CC2)c1	3.647
C-C	[CH2]C=O + [CH2]c1cccc(C2CC2)c1	3.068